Reaction enthalpies from bond strengths (computed, isolated molecules, 298.15 K, bond dissociation enthalpies in kcal/mol, from a machine-learned potential, ±0.5 kcal/mol):

CSC=C=CC(C)(C)C + CCl -> C + CC(C)(C)C=C=CSCCl; broken H-C in CSC=C=CC(C)(C)C 94.0, C-Cl in CCl 83.6; formed H-C in C 104.7, C-Cl in CC(C)(C)C=C=CSCCl 75.7; ΔH 177.6 - 180.4 = -2.8 kcal/mol